## Computed conformers (isolated molecules, atoms numbered as in the SMILES, hydrogens last, ±0.1 kcal/mol)

### N[C@@H](NC[C@@]12CCOC[C@@H]1C[C@@H]1CCCO[C@@H]1C2)c1cccnc1

| conformer | shape | ΔE (kcal/mol) |
| --- | --- | --- |
| 1 | H25-N1-C2-N3 58°; N1-C2-N3-C4 -175°; C2-N3-C4-C5 176°; N3-C4-C5-C6 58°; N1-C2-C19-C20 142° | 0.00 |
| 2 | H25-N1-C2-N3 -180°; N1-C2-N3-C4 -69°; C2-N3-C4-C5 151°; N3-C4-C5-C6 58°; N1-C2-C19-C20 -64° | 0.35 |
| 3 | H25-N1-C2-N3 55°; N1-C2-N3-C4 -170°; C2-N3-C4-C5 -128°; N3-C4-C5-C6 -70°; N1-C2-C19-C20 -43°; hydrogen bond N3-H···O8 1.94 Å | 0.92 |
| 4 | H25-N1-C2-N3 60°; N1-C2-N3-C4 -60°; C2-N3-C4-C5 -171°; N3-C4-C5-C6 -73°; N1-C2-C19-C20 -163° | 1.25 |
| 5 | H25-N1-C2-N3 180°; N1-C2-N3-C4 177°; C2-N3-C4-C5 107°; N3-C4-C5-C6 60°; N1-C2-C19-C20 -56° | 1.37 |

### N[C@@H](NC[C@@]12CCOC[C@@H]1C[C@@H]1CCCO[C@H]1C2)c1cccnc1

| conformer | shape | ΔE (kcal/mol) |
| --- | --- | --- |
| 1 | H25-N1-C2-N3 -66°; N1-C2-N3-C4 -166°; C2-N3-C4-C5 -171°; N3-C4-C5-C6 63°; N1-C2-C19-C20 -73° | 0.00 |
| 2 | H25-N1-C2-N3 -69°; N1-C2-N3-C4 73°; C2-N3-C4-C5 -169°; N3-C4-C5-C6 60°; N1-C2-C19-C20 17° | 2.72 |
| 3 | H25-N1-C2-N3 -59°; N1-C2-N3-C4 -166°; C2-N3-C4-C5 -173°; N3-C4-C5-C6 -59°; N1-C2-C19-C20 89° | 5.15 |
| 4 | H25-N1-C2-N3 65°; N1-C2-N3-C4 -76°; C2-N3-C4-C5 169°; N3-C4-C5-C6 -57°; N1-C2-C19-C20 -85° | 5.72 |